Enthalpies of isomers (calculated, isolated molecules, 298.15 K)

C4H6F2O2S (±1.7 kJ/mol):

isomer                 ΔH relative to the lowest isomer listed (kJ/mol)
OCC(=S)OCC(F)F         122.9
O=C(CC(F)F)[C@@H](O)S  74.2
O=C(CS)OCC(F)F         50.9
O=C(CC(F)F)OCS         38.3
O=C(O)CSCC(F)F         12.3
O=C(O)[C@@H](S)CC(F)F  0.0

C14H18O3S (±1.2 kJ/mol):

isomer                                       ΔH relative to the lowest isomer listed (kJ/mol)
CS(=O)(=O)[C@@H]1CCC(=O)[C@@H](Cc2ccccc2)C1  0.2
CS(=O)(=O)[C@@H]1CCC(=O)[C@H](Cc2ccccc2)C1   0.0

C10H12O (±0.9 kJ/mol):

isomer              ΔH relative to the lowest isomer listed (kJ/mol)
Cc1ccc(/C=C\CO)cc1  8.9
Cc1ccc(/C=C/CO)cc1  0.0

C9H14N2 (±2 kJ/mol):

isomer                   ΔH relative to the lowest isomer listed (kJ/mol)
CC[C@@H]1CCc2cn[nH]c2C1  36.8
CC[C@@H](N)c1ccc(N)cc1   0.0